## Bond strengths, computed (gas phase, 298.15 K, some bonds left out, ±0.6 kcal/mol)

### COC(=O)c1cccc(C(=O)OCO)c1

| bond | radicals formed | bond dissociation enthalpy (kcal/mol) |
| --- | --- | --- |
| C-O | [CH3] + [O]C(=O)c1cccc(C(=O)OCO)c1 | 88.3 |
| C-O | COC(=O)c1cccc(C([O])=O)c1 + [CH2]O | 93.4 |
| C-H | COC(=O)c1cccc(C(=O)O[CH]O)c1 + [H] | 98.0 |
| C-H | [CH2]OC(=O)c1cccc(C(=O)OCO)c1 + [H] | 99.3 |
| C-O | COC(=O)c1cccc([C]=O)c1 + [O]CO | 99.7 |
| C-O | [CH2]OC(=O)c1cccc(C(=O)OC)c1 + [OH] | 100.5 |
| C-O | C[O] + O=[C]c1cccc(C(=O)OCO)c1 | 101.1 |
| O-H | COC(=O)c1cccc(C(=O)OC[O])c1 + [H] | 107.6 |
| C-C | CO[C]=O + O=C(OCO)c1c[c]ccc1 | 107.8 |
| C-C | COC(=O)c1c[c]ccc1 + O=[C]OCO | 108.6 |
| C-H | COC(=O)c1c[c]cc(C(=O)OCO)c1 + [H] | 113.4 |
| C-H | COC(=O)c1cc[c]c(C(=O)OCO)c1 + [H] | 114.1 |
| C-H | COC(=O)c1[c]c(C(=O)OCO)ccc1 + [H] | 114.9 |
| C-H | COC(=O)c1[c]ccc(C(=O)OCO)c1 + [H] | 115.1 |

### COC(=O)c1cccc(C(=O)OCOC(C)=O)c1

| bond | radicals formed | bond dissociation enthalpy (kcal/mol) |
| --- | --- | --- |
| C-O | [CH3] + CC(=O)OCOC(=O)c1cccc(C([O])=O)c1 | 88.4 |
| C-O | [CH2]OC(=O)c1cccc(C(=O)OC)c1 + CC([O])=O | 89.6 |
| C-O | COC(=O)c1cccc(C([O])=O)c1 + [CH2]OC(C)=O | 90.5 |
| C-C | COC(=O)c1cccc(C(=O)OCO[C]=O)c1 + [CH3] | 95.2 |
| C-O | COC(=O)c1cccc(C(=O)OC[O])c1 + C[C]=O | 96.8 |
| C-O | COC(=O)c1cccc([C]=O)c1 + CC(=O)OC[O] | 97.3 |
| C-H | [CH2]C(=O)OCOC(=O)c1cccc(C(=O)OC)c1 + [H] | 98.5 |
| C-H | COC(=O)c1cccc(C(=O)O[CH]OC(C)=O)c1 + [H] | 100.8 |
| C-O | C[O] + CC(=O)OCOC(=O)c1cccc([C]=O)c1 | 101.1 |
| C-C | CO[C]=O + CC(=O)OCOC(=O)c1c[c]ccc1 | 107.8 |
| C-C | COC(=O)c1c[c]ccc1 + CC(=O)OCO[C]=O | 108.1 |
| C-H | COC(=O)c1c[c]cc(C(=O)OCOC(C)=O)c1 + [H] | 113.4 |
| C-H | COC(=O)c1cc[c]c(C(=O)OCOC(C)=O)c1 + [H] | 114.3 |
| C-H | COC(=O)c1[c]ccc(C(=O)OCOC(C)=O)c1 + [H] | 114.3 |
| C-H | COC(=O)c1[c]c(C(=O)OCOC(C)=O)ccc1 + [H] | 115.1 |

### COCOC(=O)c1cccc(Br)c1

| bond | radicals formed | bond dissociation enthalpy (kcal/mol) |
| --- | --- | --- |
| C-Br | COCOC(=O)c1c[c]ccc1 + [Br] | 81.8 |
| C-O | [CH3] + [O]COC(=O)c1cccc(Br)c1 | 83.1 |
| C-O | C[O] + [CH2]OC(=O)c1cccc(Br)c1 | 88.9 |
| C-O | [CH2]OC + [O]C(=O)c1cccc(Br)c1 | 90.4 |
| C-O | COC[O] + O=[C]c1cccc(Br)c1 | 97.5 |
| C-H | [CH2]OCOC(=O)c1cccc(Br)c1 + [H] | 97.7 |
| C-H | CO[CH]OC(=O)c1cccc(Br)c1 + [H] | 98.1 |
| C-C | COCO[C]=O + Brc1c[c]ccc1 | 106.1 |
| C-H | COCOC(=O)c1c[c]cc(Br)c1 + [H] | 113.2 |
| C-H | COCOC(=O)c1cc[c]c(Br)c1 + [H] | 114.2 |
| C-H | COCOC(=O)c1[c]ccc(Br)c1 + [H] | 114.9 |
| C-H | COCOC(=O)c1[c]c(Br)ccc1 + [H] | 115.2 |

### COCOC(=O)c1cccc(C(=O)O)c1

| bond | radicals formed | bond dissociation enthalpy (kcal/mol) |
| --- | --- | --- |
| C-O | [CH3] + [O]COC(=O)c1cccc(C(=O)O)c1 | 83.0 |
| C-O | C[O] + [CH2]OC(=O)c1cccc(C(=O)O)c1 | 88.7 |
| C-O | [CH2]OC + [O]C(=O)c1cccc(C(=O)O)c1 | 90.2 |
| C-O | COC[O] + O=[C]c1cccc(C(=O)O)c1 | 97.5 |
| C-H | [CH2]OCOC(=O)c1cccc(C(=O)O)c1 + [H] | 97.8 |
| C-H | CO[CH]OC(=O)c1cccc(C(=O)O)c1 + [H] | 97.8 |
| C-C | COCO[C]=O + O=C(O)c1c[c]ccc1 | 106.3 |
| C-C | COCOC(=O)c1c[c]ccc1 + O=[C]O | 106.6 |
| C-O | COCOC(=O)c1cccc([C]=O)c1 + [OH] | 109.7 |
| O-H | COCOC(=O)c1cccc(C([O])=O)c1 + [H] | 109.8 |
| C-H | COCOC(=O)c1c[c]cc(C(=O)O)c1 + [H] | 113.4 |
| C-H | COCOC(=O)c1[c]ccc(C(=O)O)c1 + [H] | 114.1 |
| C-H | COCOC(=O)c1cc[c]c(C(=O)O)c1 + [H] | 114.3 |
| C-H | COCOC(=O)c1[c]c(C(=O)O)ccc1 + [H] | 114.8 |

### COCOC(=O)c1cccc(C(C)(C)C)c1

| bond | radicals formed | bond dissociation enthalpy (kcal/mol) |
| --- | --- | --- |
| C-C | COCOC(=O)c1cccc([C](C)C)c1 + [CH3] | 76.1 |
| C-O | [CH3] + CC(C)(C)c1cccc(C(=O)OC[O])c1 | 82.7 |
| C-O | C[O] + [CH2]OC(=O)c1cccc(C(C)(C)C)c1 | 88.5 |
| C-O | [CH2]OC + CC(C)(C)c1cccc(C([O])=O)c1 | 89.2 |
| C-O | COC[O] + CC(C)(C)c1cccc([C]=O)c1 | 96.9 |
| C-H | [CH2]OCOC(=O)c1cccc(C(C)(C)C)c1 + [H] | 97.6 |
| C-H | CO[CH]OC(=O)c1cccc(C(C)(C)C)c1 + [H] | 98.0 |
| C-C | COCOC(=O)c1c[c]ccc1 + C[C](C)C | 98.8 |
| C-H | [CH2]C(C)(C)c1cccc(C(=O)OCOC)c1 + [H] | 102.0 |
| C-C | COCO[C]=O + CC(C)(C)c1c[c]ccc1 | 106.5 |
| C-H | COCOC(=O)c1cc[c]c(C(C)(C)C)c1 + [H] | 111.4 |
| C-H | COCOC(=O)c1[c]c(C(C)(C)C)ccc1 + [H] | 112.3 |
| C-H | COCOC(=O)c1c[c]cc(C(C)(C)C)c1 + [H] | 112.6 |
| C-H | COCOC(=O)c1[c]ccc(C(C)(C)C)c1 + [H] | 113.9 |

### COCOC(=O)c1cccc(C(C)=O)c1

| bond | radicals formed | bond dissociation enthalpy (kcal/mol) |
| --- | --- | --- |
| C-O | [CH3] + CC(=O)c1cccc(C(=O)OC[O])c1 | 83.1 |
| C-C | COCOC(=O)c1cccc([C]=O)c1 + [CH3] | 85.7 |
| C-O | C[O] + [CH2]OC(=O)c1cccc(C(C)=O)c1 | 88.9 |
| C-O | [CH2]OC + CC(=O)c1cccc(C([O])=O)c1 | 90.3 |
| C-H | [CH2]C(=O)c1cccc(C(=O)OCOC)c1 + [H] | 96.6 |
| C-O | COC[O] + CC(=O)c1cccc([C]=O)c1 | 97.6 |
| C-C | COCOC(=O)c1c[c]ccc1 + C[C]=O | 98.1 |
| C-H | CO[CH]OC(=O)c1cccc(C(C)=O)c1 + [H] | 98.3 |
| C-H | [CH2]OCOC(=O)c1cccc(C(C)=O)c1 + [H] | 98.5 |
| C-C | COCO[C]=O + CC(=O)c1c[c]ccc1 | 106.6 |
| C-H | COCOC(=O)c1cc[c]c(C(C)=O)c1 + [H] | 112.8 |
| C-H | COCOC(=O)c1c[c]cc(C(C)=O)c1 + [H] | 113.1 |
| C-H | COCOC(=O)c1[c]c(C(C)=O)ccc1 + [H] | 113.1 |
| C-H | COCOC(=O)c1[c]ccc(C(C)=O)c1 + [H] | 114.0 |

### COCOC(=O)c1cccc(C(C)C)c1

| bond | radicals formed | bond dissociation enthalpy (kcal/mol) |
| --- | --- | --- |
| C-C | C[CH]c1cccc(C(=O)OCOC)c1 + [CH3] | 77.2 |
| C-O | [CH3] + CC(C)c1cccc(C(=O)OC[O])c1 | 82.9 |
| C-H | COCOC(=O)c1cccc([C](C)C)c1 + [H] | 87.2 |
| C-O | C[O] + [CH2]OC(=O)c1cccc(C(C)C)c1 | 88.7 |
| C-O | [CH2]OC + CC(C)c1cccc(C([O])=O)c1 | 89.5 |
| C-O | COC[O] + CC(C)c1cccc([C]=O)c1 | 97.1 |
| C-H | [CH2]OCOC(=O)c1cccc(C(C)C)c1 + [H] | 97.5 |
| C-H | CO[CH]OC(=O)c1cccc(C(C)C)c1 + [H] | 98.1 |
| C-C | COCOC(=O)c1c[c]ccc1 + C[CH]C | 101.3 |
| C-H | [CH2]C(C)c1cccc(C(=O)OCOC)c1 + [H] | 101.8 |
| C-C | COCO[C]=O + CC(C)c1c[c]ccc1 | 106.6 |
| C-H | COCOC(=O)c1cc[c]c(C(C)C)c1 + [H] | 112.4 |
| C-H | COCOC(=O)c1c[c]cc(C(C)C)c1 + [H] | 112.8 |
| C-H | COCOC(=O)c1[c]c(C(C)C)ccc1 + [H] | 113.1 |
| C-H | COCOC(=O)c1[c]ccc(C(C)C)c1 + [H] | 114.1 |

### COCOC(=O)c1cccc(C)c1

| bond | radicals formed | bond dissociation enthalpy (kcal/mol) |
| --- | --- | --- |
| C-O | [CH3] + Cc1cccc(C(=O)OC[O])c1 | 82.9 |
| C-O | C[O] + [CH2]OC(=O)c1cccc(C)c1 | 88.7 |
| C-O | [CH2]OC + Cc1cccc(C([O])=O)c1 | 89.5 |
| C-H | [CH2]c1cccc(C(=O)OCOC)c1 + [H] | 89.9 |
| C-O | COC[O] + Cc1cccc([C]=O)c1 | 97.0 |
| C-H | [CH2]OCOC(=O)c1cccc(C)c1 + [H] | 97.6 |
| C-H | CO[CH]OC(=O)c1cccc(C)c1 + [H] | 98.0 |
| C-C | COCOC(=O)c1c[c]ccc1 + [CH3] | 103.6 |
| C-C | COCO[C]=O + Cc1c[c]ccc1 | 106.5 |
| C-H | COCOC(=O)c1cc[c]c(C)c1 + [H] | 112.6 |
| C-H | COCOC(=O)c1c[c]cc(C)c1 + [H] | 112.8 |
| C-H | COCOC(=O)c1[c]c(C)ccc1 + [H] | 113.7 |
| C-H | COCOC(=O)c1[c]ccc(C)c1 + [H] | 114.1 |